**Bond dissociation enthalpy by substituent, computed (gas phase, 298.15 K, ±0.02 eV)**

substituent	molecule	product	bond dissociation enthalpy (eV)
vinyl	C=Cc1cnc(C(N)=O)cn1	C=Cc1cnc(C(N)=O)[c]n1 + [H]	4.741
phenyl	NC(=O)c1cnc(-c2ccccc2)cn1	NC(=O)c1[c]nc(-c2ccccc2)cn1 + [H]	4.744
cyclopropyl	NC(=O)c1cnc(C2CC2)cn1	NC(=O)c1[c]nc(C2CC2)cn1 + [H]	4.747
benzyl	NC(=O)c1cnc(Cc2ccccc2)cn1	NC(=O)c1[c]nc(Cc2ccccc2)cn1 + [H]	4.758
ethynyl	C#Cc1cnc(C(N)=O)cn1	C#Cc1cnc(C(N)=O)[c]n1 + [H]	4.764
methoxycarbonyl	COC(=O)c1cnc(C(N)=O)cn1	COC(=O)c1cnc(C(N)=O)[c]n1 + [H]	4.770
acetamido	CC(=O)Nc1cnc(C(N)=O)cn1	CC(=O)Nc1cnc(C(N)=O)[c]n1 + [H]	4.787
formyl	NC(=O)c1cnc(C=O)cn1	NC(=O)c1[c]nc(C=O)cn1 + [H]	4.796
bromo	NC(=O)c1cnc(Br)cn1	NC(=O)c1[c]nc(Br)cn1 + [H]	4.805
chloro	NC(=O)c1cnc(Cl)cn1	NC(=O)c1[c]nc(Cl)cn1 + [H]	4.805
fluoro	NC(=O)c1cnc(F)cn1	NC(=O)c1[c]nc(F)cn1 + [H]	4.825
nitro	NC(=O)c1cnc([N+](=O)[O-])cn1	NC(=O)c1[c]nc([N+](=O)[O-])cn1 + [H]	4.836

substituent	molecule	product	bond dissociation enthalpy (eV)
propynyl	CC#CCN(C)C=O	CC#C[CH]N(C)C=O + [H]	3.544
2-furyl	CN(C=O)Cc1ccco1	CN([CH]c1ccco1)C=O + [H]	3.569
2-thienyl	CN(C=O)Cc1cccs1	CN([CH]c1cccs1)C=O + [H]	3.597
silyl	CN(C=O)C[SiH3]	CN([CH][SiH3])C=O + [H]	3.791
carbamoyl	CN(C=O)CC(N)=O	CN([CH]C(N)=O)C=O + [H]	3.915
dimethylphosphino	CN(C=O)CP(C)C	CN([CH]P(C)C)C=O + [H]	3.920
cyclopropyl	CN(C=O)CC1CC1	CN([CH]C1CC1)C=O + [H]	4.006
methoxymethyl	COCCN(C)C=O	COC[CH]N(C)C=O + [H]	4.067
ethyl	CCCN(C)C=O	CC[CH]N(C)C=O + [H]	4.073
isopropyl	CC(C)CN(C)C=O	CC(C)[CH]N(C)C=O + [H]	4.096
bromo	CN(C=O)CBr	CN([CH]Br)C=O + [H]	4.178
methylsulfonyl	CN(C=O)CS(C)(=O)=O	CN([CH]S(C)(=O)=O)C=O + [H]	4.203

substituent	molecule	product	bond dissociation enthalpy (eV)
phenyl	O=C(NCc1ccccc1)OCF	[NH]C(=O)OCF + [CH2]c1ccccc1	3.703
cyano	N#CCNC(=O)OCF	[CH2]C#N + [NH]C(=O)OCF	3.735
formyl	O=CCNC(=O)OCF	[CH2]C=O + [NH]C(=O)OCF	3.886
mercapto	O=C(NCS)OCF	[NH]C(=O)OCF + [CH2]S	3.983
acetyl	CC(=O)CNC(=O)OCF	[CH2]C(C)=O + [NH]C(=O)OCF	4.032
cyclopropyl	O=C(NCC1CC1)OCF	[NH]C(=O)OCF + [CH2]C1CC1	4.066
bromo	O=C(NCBr)OCF	[NH]C(=O)OCF + [CH2]Br	4.224
trifluoromethyl	O=C(NCC(F)(F)F)OCF	[NH]C(=O)OCF + [CH2]C(F)(F)F	4.263
hydroxymethyl	O=C(NCCO)OCF	[NH]C(=O)OCF + [CH2]CO	4.300
hydroxy	O=C(NCO)OCF	[NH]C(=O)OCF + [CH2]O	4.315
benzyl	O=C(NCCc1ccccc1)OCF	[NH]C(=O)OCF + [CH2]Cc1ccccc1	4.335
acetoxy	CC(=O)OCNC(=O)OCF	[CH2]OC(C)=O + [NH]C(=O)OCF	4.381